Calculated enthalpies of isomers (isolated molecules, 298.15 K)

C11H18BrF2NOS (±0.3 kcal/mol)

isomer                                      relative enthalpy (kcal/mol)
C=C[C@@]1(Br)OCNC[C@@H]1[C@](C)(CSC)C(F)F   1.2
C=C[C@@]1(Br)OCNC[C@@H]1[C@@](C)(CSC)C(F)F  0.8
C=C[C@@]1(Br)OCNC[C@H]1[C@](C)(CSC)C(F)F    0.8
C=C[C@@]1(Br)OCNC[C@H]1[C@@](C)(CSC)C(F)F   0.0

C7H14NOP (±0.5 kcal/mol)

isomer                 relative enthalpy (kcal/mol)
COC/C=C/C=N/P(C)C      35.3
CC(=O)N/C=C(/C)P(C)C   0.0
CP(C)C[C@@H](CO)CC#N   10.9
CCCC(=O)/N=C/P(C)C     12.9
C=CCC(=N)OCP(C)C       26.6
CC[C@@](O)(C#N)CP(C)C  8.4

C9H15NO (±0.5 kcal/mol)

isomer                 relative enthalpy (kcal/mol)
C#CCC/C(=N\O)C(C)(C)C  10.1
C=C(C)/C(CC1CCC1)=N/O  1.5
C=CC/C(CC1CCC1)=N\O    6.0
C=C(CN)CO/C=C\C1CC1    0.0
C=CC(=C)CO/C=C/N(C)C   1.8
CC#C/C(CC(C)(C)C)=N\O  5.7

C12H11NO2 (±0.2 kcal/mol)

isomer                      relative enthalpy (kcal/mol)
N#C/C(O)=C\C(=O)CCc1ccccc1  10.2
N#C/C(O)=C/C(=O)CCc1ccccc1  0.0

C5H6F3NO3 (±0.2 kcal/mol)

isomer                    relative enthalpy (kcal/mol)
CC(=O)/C(COC(F)(F)F)=N/O  0.0
CC(=O)/C(COC(F)(F)F)=N\O  2.6

C9H14O3 (±0.2 kcal/mol)

isomer                      relative enthalpy (kcal/mol)
C=C[C@@H](C)OC/C=C/C(=O)OC  0.0
C=C[C@@H](C)OC/C=C\C(=O)OC  1.2

C17H28BNO4S (±0.3 kcal/mol)

isomer                                                         relative enthalpy (kcal/mol)
O=C(N[C@@]12CCC[C@@H]1CCS2)[C@]12CCO[C@H]1CC[C@@H](B(O)O)CC2   3.7
O=C(N[C@@]12CCC[C@@H]1CCS2)[C@@]12CCO[C@H]1CC[C@@H](B(O)O)CC2  0.9
O=C(N[C@@]12CCC[C@@H]1CCS2)[C@]12CCO[C@@H]1CC[C@@H](B(O)O)CC2  0.0
O=C(N[C@@]12CCC[C@@H]1CCS2)[C@]12CCO[C@@H]1CC[C@H](B(O)O)CC2   1.1

C17H18N2OS2 (±0.3 kcal/mol)

isomer                                       relative enthalpy (kcal/mol)
OC[C@@H]1N[C@H](C#Cc2nc(Cc3ccccc3)cs2)CCS1   0.0
OC[C@@H]1N[C@@H](C#Cc2nc(Cc3ccccc3)cs2)CCS1  0.4